Interaction energies (computed, gas phase, molecules kept rigid in the shapes that they have in contact, zero with the same shapes far apart, ±0.004 eV)

**O=COCO and acetamide (CC(N)=O), O···H**

distance (Å),energy (eV)
1.60,-0.129
1.80,-0.331
2.00,-0.375
2.20,-0.352
2.40,-0.305
2.70,-0.231
3.00,-0.171
3.50,-0.105
4.00,-0.066
5.00,-0.030
6.00,-0.016
8.00,-0.006

**CC#CC#[N+][O-] and acetaldehyde (CC=O), C···C**

distance (Å),energy (eV)
2.92,-0.083
3.12,-0.164
3.32,-0.182
3.52,-0.173
3.72,-0.153
4.02,-0.120
4.32,-0.094
4.82,-0.063
5.32,-0.044
6.32,-0.026
7.32,-0.017
9.32,-0.009

**C=CC/C=C/C and OC=O, C···H**

distance (Å),energy (eV)
1.91,-0.115
2.11,-0.211
2.31,-0.233
2.51,-0.220
2.71,-0.192
3.01,-0.147
3.31,-0.108
3.81,-0.063
4.31,-0.037
5.31,-0.014
6.31,-0.006
8.31,-0.001

**C=C[Si](C)(C)C and hydrogen fluoride (F), C···H**

distance (Å),energy (eV)
1.82,-0.113
2.02,-0.221
2.22,-0.247
2.42,-0.234
2.62,-0.206
2.92,-0.157
3.22,-0.115
3.72,-0.065
4.22,-0.036
5.22,-0.011
6.22,-0.004
8.22,-0.001

**CC[C@@H](Cl)OC and acetic acid (CC(=O)O), O···H**

distance (Å),energy (eV)
1.39,-0.095
1.59,-0.351
1.79,-0.406
1.99,-0.379
2.19,-0.325
2.49,-0.242
2.79,-0.174
3.29,-0.101
3.79,-0.060
4.79,-0.025
5.79,-0.012
7.79,-0.004

**NC(=O)CS and acetaldehyde (CC=O), S···O**

distance (Å),energy (eV)
3.02,-0.199
3.22,-0.307
3.42,-0.332
3.62,-0.317
3.82,-0.284
4.12,-0.229
4.42,-0.179
4.92,-0.117
5.42,-0.077
6.42,-0.035
7.42,-0.017
9.42,-0.006